# Calculated isomers (gas phase, 298.15 K)

## C7H13FO3 (±0.2 kcal/mol)

isomer: relative enthalpy (kcal/mol)
CCO[C@H]1CO[C@](F)(CC)O1: 1.0
CCO[C@H]1CO[C@@](F)(CC)O1: 0.0

## C7H17N3O (±0.5 kcal/mol)

CN(C)N1CCN(CO)CC1: 31.7
CN[C@H]1CCC[C@@H]1N(O)CN: 30.9
CCO[C@H]1NCCC[C@@H]1NN: 18.7
CN(C)[C@H]1CN(CN)CCO1: 13.5
CN(C)CC(=O)N(C)CCN: 0.0

## C3H8F2SSi (±0.3 kcal/mol)

CSC[SiH2]C(F)F: 27.0
FC(F)CSC[SiH3]: 23.1
CS[SiH2]CC(F)F: 0.0

## C7H10N4O2 (±0.6 kcal/mol)

c1ncnc(O[C@H]2NCCCO2)n1: 2.3
COc1nnc(N)cc1NC(C)=O: 2.2
CC(C)n1nnc(C=O)c1C(N)=O: 0.0

## C12H11F3O (±0.3 kcal/mol)

C=C(/C=C\Cc1ccccc1)OC(F)(F)F: 3.8
C=C(/C=C/Cc1ccccc1)OC(F)(F)F: 0.0

## C8H9BNO2P (±0.6 kcal/mol)

N#Cc1ccc(C[P@H]B(O)O)cc1: 4.7
N#Cc1ccc([P@H]CB(O)O)cc1: 0.0

## C12H17NSi (±0.2 kcal/mol)

Nc1ccc([C@H]2CCC=C[C@H]2[SiH3])cc1: 0.2
Nc1ccc([C@H]2CCC=C[C@@H]2[SiH3])cc1: 0.0

## C7H8N2O2 (±0.2 kcal/mol)

C=C[C@H](O/C=C/C#N)C(N)=O: 0.8
C=C[C@H](O/C=C\C#N)C(N)=O: 0.0